## Proton affinities of CC#CC1=NCCO1, computed (gas phase, 298.15 K, ±1.9 kJ/mol)

ion formed	atom	proton affinity (kJ/mol)
CC#CC1=[NH+]CCO1	N	948